Interaction energies, calculated (gas phase, molecules kept rigid in the shapes that they have in contact, zero with the same shapes far apart, ±0.4 kJ/mol)

**C#CS(C)(=O)=O and F, O···H**

distance (Å): energy (kJ/mol)
1.35: -6.5
1.55: -32.2
1.75: -37.5
1.95: -34.9
2.15: -29.7
2.45: -21.8
2.75: -15.5
3.25: -8.8
3.75: -5.1
4.75: -1.9
5.75: -0.8
7.75: -0.2

**FC(Cl)Cl and c1ccccc1, Cl···C**

3.42: -11.3
3.62: -19.3
3.82: -21.2
4.02: -20.1
4.22: -17.8
4.52: -14.0
4.82: -10.7
5.32: -6.7
5.82: -4.2
6.82: -1.9
7.82: -1.0
9.82: -0.3

**C=C(C)CBr and CBr, C···Br**

3.52: -9.4
3.72: -14.1
3.92: -15.2
4.12: -14.5
4.32: -13.0
4.62: -10.4
4.92: -8.1
5.42: -5.2
5.92: -3.4
6.92: -1.5
7.92: -0.9
9.92: -0.3